Binding of pairs of molecules, computed (gas phase, best geometry found, against the relaxed molecules far apart, ±0.4 kJ/mol):

pair,interaction energy (kJ/mol),closest contact
C#N (hydrogen cyanide) with Oc1ccccn1 (2-hydroxypyridine),-22,H···N 2.09 Å

15
C#N and Oc1ccccn1, interaction energy -22 kJ/mol
C 2.2287 -2.8208 0.0946
N 2.8800 -3.7410 -0.1521
H 1.6176 -1.9604 0.3192
O 0.2013 0.6080 2.3656
C -0.1727 0.6138 1.0722
C -1.0624 1.6055 0.6527
C -1.4419 1.6045 -0.6735
C -0.9315 0.6305 -1.5337
C -0.0574 -0.3013 -1.0125
N 0.3241 -0.3184 0.2763
H 0.8081 -0.1299 2.4845
H -1.4252 2.3331 1.3616
H -2.1285 2.3542 -1.0397
H -1.2063 0.5983 -2.5762
H 0.3663 -1.0760 -1.6389